Enthalpies of isomers, computed (gas phase, 298.15 K):

C6H9NO3S (±0.2 kcal/mol)

isomer	ΔH relative to the lowest isomer listed (kcal/mol)
COC[C@H]1C(=O)NC(=O)[C@H]1S	1.4
COC[C@H]1C(=O)NC(=O)[C@@H]1S	0.0

C10H15N9O2 (±0.3 kcal/mol)

isomer	ΔH relative to the lowest isomer listed (kcal/mol)
NN[C@H](N[C@@H]1C[C@@H](C(N)=O)c2nn[nH]c2O1)n1ccnc1	2.9
NN[C@H](N[C@H]1C[C@H](C(N)=O)c2nn[nH]c2O1)n1ccnc1	2.7
NN[C@H](N[C@H]1C[C@@H](C(N)=O)c2nn[nH]c2O1)n1ccnc1	1.3
NN[C@H](N[C@@H]1C[C@H](C(N)=O)c2nn[nH]c2O1)n1ccnc1	0.0

C9H13NO (±0.2 kcal/mol)

isomer	ΔH relative to the lowest isomer listed (kcal/mol)
C=C/C=C(/C(=O)C=C)N(C)C	1.7
C=C/C=C(\C(=O)C=C)N(C)C	0.0

C11H13NO3S (±0.3 kcal/mol)

isomer	ΔH relative to the lowest isomer listed (kcal/mol)
C[S@](=O)CC(=O)/C=C(/O)c1ccc(N)cc1	13.4
C[S@](=O)CC(=O)/C=C(\O)c1ccc(N)cc1	0.0

C13H25NO (±0.7 kcal/mol)

isomer	ΔH relative to the lowest isomer listed (kcal/mol)
CCOCC[C@H]1CN[C@@H]2CCCCC[C@H]12	24.1
O[C@H](C1CCCCCC1)[C@H]1CCCNC1	18.5
NCO[C@]12CCCCCC[C@@H]1CCCC2	15.6
CC[C@H]1CCC[C@@H](CO[C@H]2CCCN2)C1	14.8
CC(C)NC[C@H]1C[C@H]2CCCC[C@@H]2[C@H]1O	7.3
CC(=O)N[C@H]1CCCC[C@H](C(C)C)CC1	0.0

C13H16O (±0.2 kcal/mol)

isomer	ΔH relative to the lowest isomer listed (kcal/mol)
C=C[C@H](O/C=C\CC)c1ccccc1	0.2
C=C[C@H](O/C=C/CC)c1ccccc1	0.0

C8H15NO (±0.2 kcal/mol)

isomer	ΔH relative to the lowest isomer listed (kcal/mol)
C1CO[C@H]2CCNC[C@H]2C1	1.2
C1CO[C@H]2CCNC[C@@H]2C1	0.0

C6H12N4Si (±0.2 kcal/mol)

isomer	ΔH relative to the lowest isomer listed (kcal/mol)
C[Si](C)(C)/C=C\c1nn[nH]n1	1.5
C[Si](C)(C)/C=C/c1nn[nH]n1	0.0